**Calculated enthalpies of isomers of C5H9NO2S (gas phase, 298.15 K, machine-learned potential, ±0.19 kcal/mol)**

isomer,enthalpy above the lowest of these (kcal/mol)
CS[C@H]1C[N@]1OC(C)=O,0.0
CS[C@H]1C[N@@]1OC(C)=O,0.6